Effects of one substituent, calculated (gas phase, 298.15 K, machine-learned potential, ±0.6 kcal/mol):

**Bond dissociation enthalpy**

{"substituent": "benzyl", "molecule": "O=C(CF)c1cccc(Cc2ccccc2)c1", "product": "O=C(CF)c1[c]ccc(Cc2ccccc2)c1 + [H]", "bond_dissociation_enthalpy_kcal_per_mol": 112.0}
{"substituent": "bromo", "molecule": "O=C(CF)c1cccc(Br)c1", "product": "O=C(CF)c1[c]ccc(Br)c1 + [H]", "bond_dissociation_enthalpy_kcal_per_mol": 112.5}
{"substituent": "cyano", "molecule": "N#Cc1cccc(C(=O)CF)c1", "product": "N#Cc1cc[c]c(C(=O)CF)c1 + [H]", "bond_dissociation_enthalpy_kcal_per_mol": 112.7}
{"substituent": "fluoro", "molecule": "O=C(CF)c1cccc(F)c1", "product": "O=C(CF)c1[c]ccc(F)c1 + [H]", "bond_dissociation_enthalpy_kcal_per_mol": 112.7}
{"substituent": "acetoxy", "molecule": "CC(=O)Oc1cccc(C(=O)CF)c1", "product": "CC(=O)Oc1cc[c]c(C(=O)CF)c1 + [H]", "bond_dissociation_enthalpy_kcal_per_mol": 112.5}

{"substituent": "4-(trifluoromethyl)phenyl", "molecule": "CS(=O)COC(=S)Cc1ccc(C(F)(F)F)cc1", "product": "CS(=O)CO[C]=S + [CH2]c1ccc(C(F)(F)F)cc1", "bond_dissociation_enthalpy_kcal_per_mol": 79.4}
{"substituent": "hydroxymethyl", "molecule": "CS(=O)COC(=S)CCO", "product": "CS(=O)CO[C]=S + [CH2]CO", "bond_dissociation_enthalpy_kcal_per_mol": 94.9}
{"substituent": "H", "molecule": "CC(=S)OCS(C)=O", "product": "[CH3] + CS(=O)CO[C]=S", "bond_dissociation_enthalpy_kcal_per_mol": 91.8}
{"substituent": "isopropyl", "molecule": "CC(C)CC(=S)OCS(C)=O", "product": "[CH2]C(C)C + CS(=O)CO[C]=S", "bond_dissociation_enthalpy_kcal_per_mol": 92.2}
{"substituent": "carboxy", "molecule": "CS(=O)COC(=S)CC(=O)O", "product": "CS(=O)CO[C]=S + [CH2]C(=O)O", "bond_dissociation_enthalpy_kcal_per_mol": 85.8}

**Proton affinity**

{"substituent": "methylthio", "molecule": "CSCOC(=O)C(C)O", "product": "CSC[OH+]C(=O)C(C)O", "proton_affinity_kcal_per_mol": 186.6}
{"substituent": "methoxy", "molecule": "COCOC(=O)C(C)O", "product": "COC[OH+]C(=O)C(C)O", "proton_affinity_kcal_per_mol": 183.6}
{"substituent": "fluoro", "molecule": "CC(O)C(=O)OCF", "product": "CC(O)C(=O)[OH+]CF", "proton_affinity_kcal_per_mol": 176.9}
{"substituent": "carboxy", "molecule": "CC(O)C(=O)OCC(=O)O", "product": "CC(O)C(=O)[OH+]CC(=O)O", "proton_affinity_kcal_per_mol": 183.8}
{"substituent": "H", "molecule": "COC(=O)C(C)O", "product": "C[OH+]C(=O)C(C)O", "proton_affinity_kcal_per_mol": 182.2}